Computed conformers (gas phase, atoms numbered as in the SMILES, hydrogens last, machine-learned potential, ±0.4 kJ/mol)

**CP(C)[C@@]12[C@@H](N)[C@H]3COC[C@]31C[C@@]2(C)CN**

conformer,shape,energy above the lowest (kJ/mol)
1,C1-P2-C4-C5 51°; C4-C5-N6-H24 64°; C12-C13-C15-N16 177°; C13-C15-N16-H38 -98°,0.0
2,C1-P2-C4-C5 53°; C4-C5-N6-H24 45°; C12-C13-C15-N16 176°; C13-C15-N16-H38 -104°,2.8
3,C1-P2-C4-C5 56°; C4-C5-N6-H24 64°; C12-C13-C15-N16 35°; C13-C15-N16-H38 57°,3.4
4,C1-P2-C4-C5 91°; C4-C5-N6-H24 -80°; C12-C13-C15-N16 -180°; C13-C15-N16-H38 69°,11.0
5,C1-P2-C4-C5 -180°; C4-C5-N6-H24 -79°; C12-C13-C15-N16 178°; C13-C15-N16-H38 -91°,14.4

**CP(C)[C@@]12[C@@H](N)[C@H]3COC[C@]31C[C@]2(C)CN**

conformer,shape,energy above the lowest (kJ/mol)
1,C1-P2-C4-C5 60°; C4-C5-N6-H24 63°; C12-C13-C15-N16 -171°; C13-C15-N16-H38 -69°,0.0
2,C1-P2-C4-C5 62°; C4-C5-N6-H24 46°; C12-C13-C15-N16 -173°; C13-C15-N16-H38 68°,3.3
3,C1-P2-C4-C5 60°; C4-C5-N6-H24 63°; C12-C13-C15-N16 70°; C13-C15-N16-H38 75°,4.8
4,C1-P2-C4-C5 60°; C4-C5-N6-H24 -178°; C12-C13-C15-N16 71°; C13-C15-N16-H38 -56°,6.3
5,C1-P2-C4-C5 -174°; C4-C5-N6-H24 40°; C12-C13-C15-N16 -173°; C13-C15-N16-H38 65°,9.7

**CP(C)[C@@]12C[C@@H](B(O)O)CC[C@@H]1N(C(=O)O)CN2**

conformer,shape,energy above the lowest (kJ/mol)
1,C1-P2-C4-C5 -61°; C5-C6-B7-O8 28°; C6-B7-O8-H28 177°; C6-B7-O9-H29 3°; C12-N13-C14-O15 -9°; P2 on C4 equatorial; N18 on C4 axial; B7 on C6 equatorial; N13 on C12 equatorial,0.0
2,C1-P2-C4-C5 -60°; C5-C6-B7-O8 -10°; C6-B7-O8-H28 1°; C6-B7-O9-H29 179°; C12-N13-C14-O15 171°; P2 on C4 equatorial; N18 on C4 axial; B7 on C6 equatorial; N13 on C12 equatorial,2.0
3,C1-P2-C4-C5 -62°; C5-C6-B7-O8 -14°; C6-B7-O8-H28 1°; C6-B7-O9-H29 178°; C12-N13-C14-O15 -8°; P2 on C4 equatorial; N18 on C4 axial; B7 on C6 equatorial; N13 on C12 equatorial,8.2
4,C1-P2-C4-C5 44°; C5-C6-B7-O8 -15°; C6-B7-O8-H28 -178°; C6-B7-O9-H29 178°; C12-N13-C14-O15 170°; P2 on C4 equatorial; N18 on C4 axial; B7 on C6 equatorial; N13 on C12 equatorial,11.5
5,C1-P2-C4-C5 -58°; C5-C6-B7-O8 66°; C6-B7-O8-H28 -179°; C6-B7-O9-H29 179°; C12-N13-C14-O15 170°; P2 on C4 equatorial; N18 on C4 axial; B7 on C6 equatorial; N13 on C12 equatorial,11.9